## Computed geometry (gas phase, Å, at the energy minimum)

25
C10H13ClO
H -0.478 1.112 2.234
H 0.425 3.634 -1.702
C -1.523 -2.745 0.299
C 1.015 -0.144 -1.212
H -1.610 -2.239 -0.665
C 0.788 0.362 -2.488
Cl -2.691 -0.653 2.350
H -1.024 -3.699 0.169
H 1.181 -1.205 -1.071
C -1.158 -0.694 1.362
H 1.931 0.756 1.837
C -0.095 0.103 2.079
H 0.784 -0.306 -3.338
H -1.449 -0.241 0.412
H 0.067 -0.347 3.058
C 0.587 2.574 -1.569
H 0.398 2.120 -3.660
H -2.516 -2.900 0.720
C 0.572 1.723 -2.670
C 0.814 2.063 -0.296
H 1.626 -0.864 1.225
H 0.827 2.732 0.555
C 1.029 0.698 -0.101
C 1.216 0.143 1.286
O -0.717 -1.984 1.185
SMILES: CO[C@@H](Cl)CCc1ccccc1

18
C5H10ClNO
O -1.125 1.849 0.064
H 0.321 -1.019 3.012
H -0.755 2.963 -2.308
H 1.873 -0.427 0.360
H 0.803 0.707 1.188
H 1.403 -2.156 2.211
C 0.839 -0.094 0.450
C -0.940 1.895 -2.275
Cl -0.093 1.156 -3.660
H -0.027 -2.030 0.138
H -2.002 1.713 -2.405
H -0.261 -2.617 2.555
C 0.376 -1.791 2.244
C -0.540 1.386 -0.901
H 0.825 0.115 -1.683
N 0.439 0.470 -0.826
C -0.055 -1.242 0.893
H -1.082 -0.877 0.943
SMILES: CCCNC(=O)CCl

12
C4H4N2O2
H -0.766 0.769 -1.108
C 1.050 0.004 -1.811
C -1.194 -0.384 1.220
N 1.757 -0.340 -2.659
H -0.273 -1.630 -0.218
C 0.184 0.407 -0.709
H -1.279 -1.022 2.114
H 0.858 -0.879 0.890
O -2.001 0.482 0.995
N 0.807 1.673 -0.103
C -0.041 -0.698 0.301
O 0.899 1.618 1.088
SMILES: N#C[C@@H](CC=O)N=O

22
C9H8F4O
H -1.088 -1.075 -3.856
C -0.177 2.213 1.788
O 0.763 1.335 1.412
H 1.239 -1.937 1.369
C 1.477 -0.898 1.595
F -1.206 2.265 0.936
H -2.377 -2.051 -1.983
F 0.377 3.409 1.850
H -0.517 -0.220 1.905
C 0.623 0.273 -1.259
C -0.103 -0.274 -0.203
C -1.182 -1.112 -0.471
H -1.753 -1.529 0.349
H 1.450 0.938 -1.052
C 0.267 -0.016 -2.571
H 0.829 0.416 -3.387
F 1.742 -0.792 2.944
C -0.810 -0.855 -2.835
C 0.308 -0.018 1.222
H 2.366 -0.592 1.043
F -0.693 1.925 2.988
C -1.534 -1.404 -1.783
SMILES: FC[C@@H](OC(F)(F)F)c1ccccc1